Distorted molecules: calculated positions (Å) and forces (kcal/mol/Å, ±0.2); atoms in the order of the SMILES, hydrogens last

C#C/C=C(\C1CC1)[Si](C)(C)C

Energy above the relaxed shape: 252.9 kcal/mol

atom x y z Fx Fy Fz
C1 -1.512 -1.696 -3.439 -8.7 -13.5 23.5
C2 -1.379 -0.926 -2.446 -44.7 -340.7 -445.6
C3 -1.312 -0.272 -1.508 82.5 286.9 401.5
C4 -0.317 -0.122 -0.536 31.0 -147.7 -118.8
C5 0.975 -1.024 -0.526 -46.5 -25.9 -32.0
C6 1.112 -2.091 0.510 153.3 22.2 105.6
C7 0.721 -2.577 -0.678 -112.8 -66.3 -137.1
Si8 -0.051 1.139 0.454 11.3 143.2 205.9
C9 -1.226 2.633 0.219 -97.0 -158.0 583.0
C10 1.592 1.971 0.638 -13.8 -90.3 -183.1
C11 -0.268 0.420 2.356 15.5 67.0 29.3
H12 -1.772 -2.630 -4.077 17.0 57.4 31.4
H13 -1.890 0.580 -1.371 -47.1 29.1 -4.1
H14 1.747 -0.753 -1.233 8.4 8.5 14.2
H15 2.187 -2.395 0.973 -53.5 21.1 -32.0
H16 0.476 -2.074 1.289 -50.9 8.7 54.6
H17 1.443 -3.237 -1.302 -39.3 31.6 20.0
H18 -0.621 -2.804 -0.774 103.7 5.3 1.4
H19 -2.229 2.106 0.606 33.4 23.1 -42.8
H20 -1.145 2.835 -0.559 26.3 150.3 -500.4
H21 -1.307 3.480 1.074 27.1 -39.3 -53.6
H22 1.880 2.730 1.138 15.5 125.0 95.1
H23 2.455 1.364 0.638 20.0 -33.0 4.6
H24 1.731 2.399 -0.509 -7.5 -16.1 51.2
H25 -1.149 -0.145 2.585 -22.6 0.1 -1.8
H26 -0.208 1.362 3.144 -16.1 -41.3 -48.3
H27 0.489 -0.158 2.889 15.7 -7.4 -21.7

Bond to hydrogen, length, relaxed length, force on H away from its neighbour:
C1–H12 1.161 1.061 -67.3
C3–H13 1.039 1.083 49.5
C5–H14 1.081 1.084 -1.2
C6–H15 1.209 1.080 -65.1
C6–H16 1.006 1.079 74.6
C7–H17 1.160 1.078 -53.2
C7–H18 1.364 1.079 -103.0
C9–H19 1.197 1.090 -52.0
C9–H20 0.808 1.090 522.1
C9–H21 1.206 1.093 -67.4
C10–H22 0.953 1.090 154.1
C10–H23 1.055 1.092 35.3
C10–H24 1.232 1.091 -54.1
C11–H25 1.071 1.090 18.1
C11–H26 1.230 1.092 -63.4
C11–H27 1.091 1.089 4.2

CS(=O)(=O)c1ccc(CC#N)s1

Energy above the relaxed shape: 28.6 kcal/mol

atom x y z Fx Fy Fz
C1 1.814 1.486 -2.251 106.2 68.7 5.6
S2 0.167 1.587 -2.098 -117.6 -40.6 -38.7
O3 -0.261 2.916 -1.697 17.6 -29.0 -8.9
O4 -0.421 0.905 -3.300 31.1 42.0 59.1
C5 -0.184 0.435 -0.758 2.4 76.8 -17.0
C6 -0.580 -0.826 -0.889 13.4 -38.3 10.0
C7 -0.687 -1.404 0.379 -28.2 -60.6 75.8
C8 -0.520 -0.526 1.473 -11.5 -14.3 -52.0
C9 -0.689 -0.626 2.937 -20.4 -90.1 -5.2
C10 -1.029 -2.079 3.237 -7.9 -22.4 5.7
N11 -1.261 -3.216 3.423 9.5 47.5 -7.4
S12 -0.255 0.992 0.854 23.4 44.8 -10.7
H13 2.149 2.266 -3.061 -18.8 -32.7 31.4
H14 2.299 1.886 -1.257 -19.4 -23.5 -42.0
H15 2.183 0.514 -2.553 -5.1 -3.5 4.9
H16 -0.634 -1.363 -1.806 -3.6 -3.9 -12.0
H17 -0.990 -2.488 0.637 14.0 41.8 -19.5
H18 0.186 -0.481 3.487 36.1 16.1 15.3
H19 -1.466 -0.045 3.346 -21.3 21.0 5.5

Bond to hydrogen, length, relaxed length, force on H away from its neighbour:
C1–H13 1.173 1.088 -48.8
C1–H14 1.176 1.087 -51.5
C1–H15 1.083 1.085 0.0
C6–H16 1.064 1.079 12.5
C7–H17 1.155 1.080 -47.3
C9–H18 1.044 1.090 40.6
C9–H19 1.053 1.090 29.4

CC(=O)C/C(=C/OC(F)(F)F)C1CC1

Energy above the relaxed shape: 114.0 kcal/mol

atom x y z Fx Fy Fz
C1 -2.353 3.009 0.698 17.5 -36.0 15.8
C2 -1.475 1.816 0.884 -21.5 -123.0 59.1
O3 -1.709 1.050 1.861 19.0 42.9 -46.4
C4 -0.356 1.330 -0.121 -82.2 36.6 -47.4
C5 0.236 -0.057 -0.016 42.0 51.1 29.7
C6 1.589 0.076 0.370 -205.3 -237.6 -49.6
O7 2.108 -1.331 0.507 41.8 111.6 13.3
C8 3.458 -1.129 0.482 -6.7 -214.0 -16.4
F9 3.888 -1.079 -0.773 9.1 60.5 1.5
F10 4.011 -0.477 1.411 11.9 77.9 8.5
F11 3.957 -2.442 0.793 -14.1 13.9 0.5
C12 -0.767 -1.267 -0.191 120.5 100.5 -30.9
C13 -0.375 -2.437 -0.885 79.2 88.9 -99.9
C14 -1.353 -1.419 -1.500 -130.8 -178.3 159.5
H15 -1.552 3.677 0.719 9.7 59.9 -7.7
H16 -2.878 2.930 -0.210 -8.0 8.3 -29.9
H17 -3.048 3.089 1.525 6.3 1.9 2.9
H18 0.310 2.160 -0.118 31.0 7.9 1.2
H19 -0.883 1.521 -1.164 20.5 -16.1 37.7
H20 2.116 0.864 0.453 91.2 120.2 17.8
H21 -1.204 -1.379 0.663 -78.2 -10.6 105.8
H22 0.563 -2.284 -1.433 -2.0 -15.7 13.8
H23 -0.571 -3.361 -0.616 -32.4 -92.9 27.0
H24 -2.405 -1.926 -1.392 39.7 37.8 -16.7
H25 -1.186 -0.887 -2.244 41.9 104.3 -149.2

Bond to hydrogen, length, relaxed length, force on H away from its neighbour:
C1–H15 1.043 1.089 45.6
C1–H16 1.052 1.090 29.2
C1–H17 1.083 1.085 -1.7
C4–H18 1.064 1.093 25.6
C4–H19 1.184 1.095 -44.9
C6–H20 0.952 1.080 151.6
C12–H21 0.966 1.081 130.2
C13–H22 1.097 1.079 -10.8
C13–H23 0.982 1.078 101.3
C14–H24 1.173 1.079 -53.5
C14–H25 0.930 1.081 186.6

COC/C=C(/c1ccc(F)cc1)C1CC1

Energy above the relaxed shape: 8.0 kcal/mol

atom x y z Fx Fy Fz
C1 -0.124 3.506 -1.347 -2.2 -66.2 10.0
O2 -0.925 2.735 -2.281 18.0 30.1 11.9
C3 -1.520 1.627 -1.675 -23.6 -18.7 0.8
C4 -0.542 0.537 -1.369 7.0 1.5 -13.8
C5 -0.478 -0.135 -0.214 6.0 -14.7 3.9
C6 0.505 -1.235 -0.058 22.7 -6.2 -6.2
C7 0.217 -2.412 0.638 -0.3 21.6 -12.2
C8 1.098 -3.461 0.757 21.3 9.1 -17.4
C9 2.328 -3.332 0.140 18.6 -3.2 -1.4
F10 3.250 -4.344 0.250 -17.6 16.9 -2.6
C11 2.699 -2.173 -0.555 -0.9 -33.9 19.2
C12 1.797 -1.148 -0.625 -15.3 29.1 -9.4
C13 -1.427 0.083 0.927 22.8 5.1 -23.5
C14 -1.343 1.369 1.685 -34.7 -18.1 28.8
C15 -0.897 0.036 2.302 -12.2 13.6 18.5
H16 0.689 2.858 -0.918 -15.0 11.4 -7.9
H17 -0.722 3.856 -0.524 -9.6 5.1 6.9
H18 0.329 4.300 -1.846 11.3 28.9 -23.9
H19 -2.073 1.875 -0.745 5.0 4.3 -11.1
H20 -2.272 1.249 -2.416 13.5 7.1 12.9
H21 0.137 0.267 -2.195 -8.2 3.6 11.1
H22 -0.741 -2.490 1.060 -25.4 -5.2 14.6
H23 0.839 -4.344 1.267 -4.7 -20.1 12.4
H24 3.687 -2.126 -0.958 7.8 3.6 -5.8
H25 2.097 -0.227 -1.141 -4.8 -8.8 5.7
H26 -2.395 -0.299 0.732 -19.6 -6.6 2.7
H27 -2.306 1.790 2.041 20.5 -6.4 -5.3
H28 -0.588 2.065 1.460 16.3 14.7 -9.1
H29 -1.503 -0.381 3.094 -3.7 0.8 -2.9
H30 0.149 -0.125 2.479 7.0 1.5 -6.8

Bond to hydrogen, length, relaxed length, force on H away from its neighbour:
C1–H16 1.125 1.094 -20.4
C1–H17 1.076 1.096 12.3
C1–H18 1.041 1.085 38.4
C3–H19 1.110 1.094 -10.8
C3–H20 1.121 1.091 -20.0
C4–H21 1.103 1.085 -14.2
C7–H22 1.050 1.081 29.4
C8–H23 1.052 1.081 24.0
C11–H24 1.068 1.078 9.6
C12–H25 1.097 1.081 -11.4
C13–H26 1.059 1.083 19.8
C14–H27 1.110 1.079 -21.9
C14–H28 1.051 1.080 23.4
C15–H29 1.081 1.080 -0.4
C15–H30 1.073 1.080 5.5